# Bond strengths, computed (isolated molecules, 298.15 K, from a machine-learned potential, ±0.6 kcal/mol)

## CSCC(=O)Nc1cccc(NC(C)=O)c1

bond,radicals formed,bond dissociation enthalpy (kcal/mol)
C-S,C[S] + [CH2]C(=O)Nc1cccc(NC(C)=O)c1,70.9
C-S,[CH3] + CC(=O)Nc1cccc(NC(=O)C[S])c1,74.9
C-C,[CH2]SC + CC(=O)Nc1cccc(N[C]=O)c1,81.6
C-N,CSCC(=O)Nc1cccc([NH])c1 + C[C]=O,83.9
C-N,CSC[C]=O + CC(=O)Nc1cccc([NH])c1,86.6
C-C,CSCC(=O)Nc1cccc(N[C]=O)c1 + [CH3],87.9
C-H,CS[CH]C(=O)Nc1cccc(NC(C)=O)c1 + [H],91.5
C-H,[CH2]SCC(=O)Nc1cccc(NC(C)=O)c1 + [H],95.0
N-H,CSCC(=O)Nc1cccc([N]C(C)=O)c1 + [H],97.7
C-H,[CH2]C(=O)Nc1cccc(NC(=O)CSC)c1 + [H],97.9
N-H,CSCC(=O)[N]c1cccc(NC(C)=O)c1 + [H],98.9
C-N,CSCC(=O)Nc1c[c]ccc1 + CC([NH])=O,110.5
C-H,CSCC(=O)Nc1c[c]cc(NC(C)=O)c1 + [H],112.8
C-N,CSCC([NH])=O + CC(=O)Nc1c[c]ccc1,113.0
C-H,CSCC(=O)Nc1[c]c(NC(C)=O)ccc1 + [H],113.4
C-H,CSCC(=O)Nc1cc[c]c(NC(C)=O)c1 + [H],113.9
C-H,CSCC(=O)Nc1[c]ccc(NC(C)=O)c1 + [H],114.0

## CSCC(=O)Nc1cccc(O)c1

bond,radicals formed,bond dissociation enthalpy (kcal/mol)
C-S,C[S] + [CH2]C(=O)Nc1cccc(O)c1,70.9
C-S,[CH3] + O=C(C[S])Nc1cccc(O)c1,74.9
C-C,[CH2]SC + O=[C]Nc1cccc(O)c1,81.9
C-N,CSC[C]=O + [NH]c1cccc(O)c1,86.2
O-H,CSCC(=O)Nc1cccc([O])c1 + [H],88.5
C-H,CS[CH]C(=O)Nc1cccc(O)c1 + [H],89.4
C-H,[CH2]SCC(=O)Nc1cccc(O)c1 + [H],95.1
N-H,CSCC(=O)[N]c1cccc(O)c1 + [H],98.8
C-O,CSCC(=O)Nc1c[c]ccc1 + [OH],112.3
C-N,CSCC([NH])=O + Oc1c[c]ccc1,112.9
C-H,CSCC(=O)Nc1c[c]cc(O)c1 + [H],112.9
C-H,CSCC(=O)Nc1[c]c(O)ccc1 + [H],113.8
C-H,CSCC(=O)Nc1[c]ccc(O)c1 + [H],114.4
C-H,CSCC(=O)Nc1cc[c]c(O)c1 + [H],114.8